# Enthalpies of homolysis, calculated (isolated molecules, 298.15 K, some bonds left out, ±2 kJ/mol)

## CCNNc1nnns1

| bond | radicals formed | enthalpy of homolysis (kJ/mol) |
| --- | --- | --- |
| C-C | [CH3] + [CH2]NNc1nnns1 | 358 |
| C-N | [CH2]C + [NH]Nc1nnns1 | 286 |
| N-N | CC[NH] + [NH]c1nnns1 | 253 |
| C-N | CCN[NH] + [c]1nnns1 | 381 |
| C-H | [CH2]CNNc1nnns1 + [H] | 427 |
| C-H | C[CH]NNc1nnns1 + [H] | 393 |
| N-H | CC[N]Nc1nnns1 + [H] | 336 |
| N-H | CCN[N]c1nnns1 + [H] | 310 |

## CCNc1c(C(F)F)cnn1C(N)=O

| bond | radicals formed | enthalpy of homolysis (kJ/mol) |
| --- | --- | --- |
| C-C | [CH3] + [CH2]Nc1c(C(F)F)cnn1C(N)=O | 346 |
| C-N | [CH2]C + [NH]c1c(C(F)F)cnn1C(N)=O | 306 |
| C-N | CC[NH] + NC(=O)n1[c]c(C(F)F)cn1 | 475 |
| C-C | CCNc1[c]cnn1C(N)=O + F[CH]F | 476 |
| C-F | CCNc1c([CH]F)cnn1C(N)=O + [F] | 468 |
| C-N | CCNC1=C(C(F)F)C=N[N]1 + N[C]=O | 353 |
| C-N | CCNc1c(C(F)F)cnn1[C]=O + [NH2] | 452 |
| C-H | [CH2]CNc1c(C(F)F)cnn1C(N)=O + [H] | 429 |
| C-H | C[CH]Nc1c(C(F)F)cnn1C(N)=O + [H] | 385 |
| N-H | CC[N]c1c(C(F)F)cnn1C(N)=O + [H] | 401 |
| C-H | CCNc1c([C](F)F)cnn1C(N)=O + [H] | 406 |
| C-H | CCNc1c(C(F)F)[c]nn1C(N)=O + [H] | 487 |
| N-H | CCNc1c(C(F)F)cnn1C([NH])=O + [H] | 488 |

## CCNc1c[nH]cn1

| bond | radicals formed | enthalpy of homolysis (kJ/mol) |
| --- | --- | --- |
| C-C | [CH3] + [CH2]Nc1c[nH]cn1 | 340 |
| C-N | [CH2]C + [NH]c1c[nH]cn1 | 291 |
| C-N | CC[NH] + [c]1c[nH]cn1 | 441 |
| C-H | [CH2]CNc1c[nH]cn1 + [H] | 426 |
| C-H | C[CH]Nc1c[nH]cn1 + [H] | 381 |
| N-H | CC[N]c1c[nH]cn1 + [H] | 357 |
| C-H | CCNc1[c][nH]cn1 + [H] | 463 |
| N-H | CCNC1=C[N]C=N1 + [H] | 336 |
| C-H | CCNc1c[nH][c]n1 + [H] | 489 |

## CCNc1cc(B(OC(N)=O)OC(=O)O)nc(C#N)c1C(N)=O

| bond | radicals formed | enthalpy of homolysis (kJ/mol) |
| --- | --- | --- |
| C-C | [CH3] + [CH2]Nc1cc(B(OC(N)=O)OC(=O)O)nc(C#N)c1C(N)=O | 338 |
| C-N | [CH2]C + N#Cc1nc(B(OC(N)=O)OC(=O)O)cc([NH])c1C(N)=O | 357 |
| C-N | CC[NH] + N#Cc1nc(B(OC(N)=O)OC(=O)O)c[c]c1C(N)=O | 465 |
| C-B | CCNc1c[c]nc(C#N)c1C(N)=O + NC(=O)O[B]OC(=O)O | 479 |
| B-O | CCNc1cc([B]OC(=O)O)nc(C#N)c1C(N)=O + NC([O])=O | 577 |
| C-O | CCNc1cc(B([O])OC(=O)O)nc(C#N)c1C(N)=O + N[C]=O | 418 |
| C-N | CCNc1cc(B(O[C]=O)OC(=O)O)nc(C#N)c1C(N)=O + [NH2] | 454 |
| B-O | CCNc1cc([B]OC(N)=O)nc(C#N)c1C(N)=O + [O]C(=O)O | 576 |
| C-O | CCNc1cc(B([O])OC(N)=O)nc(C#N)c1C(N)=O + O=[C]O | 423 |
| C-O | CCNc1cc(B(O[C]=O)OC(N)=O)nc(C#N)c1C(N)=O + [OH] | 479 |
| C-C | CCNc1cc(B(OC(N)=O)OC(=O)O)n[c]c1C(N)=O + [C]#N | 503 |
| C-N | CCNc1cc(B(OC(N)=O)OC(=O)O)nc(C#N)c1[C]=O + [NH2] | 416 |
| C-H | [CH2]CNc1cc(B(OC(N)=O)OC(=O)O)nc(C#N)c1C(N)=O + [H] | 428 |
| C-H | C[CH]Nc1cc(B(OC(N)=O)OC(=O)O)nc(C#N)c1C(N)=O + [H] | 376 |
| N-H | CC[N]c1cc(B(OC(N)=O)OC(=O)O)nc(C#N)c1C(N)=O + [H] | 423 |
| C-H | CCNc1[c]c(B(OC(N)=O)OC(=O)O)nc(C#N)c1C(N)=O + [H] | 473 |
| N-H | CCNc1cc(B(OC([NH])=O)OC(=O)O)nc(C#N)c1C(N)=O + [H] | 475 |
| O-H | CCNc1cc(B(OC(N)=O)OC([O])=O)nc(C#N)c1C(N)=O + [H] | 462 |
| N-H | CCNc1cc(B(OC(N)=O)OC(=O)O)nc(C#N)c1C([NH])=O + [H] | 472 |

## CCNc1cc2ccc(NC)cc2nc1O

| bond | radicals formed | enthalpy of homolysis (kJ/mol) |
| --- | --- | --- |
| C-C | [CH3] + [CH2]Nc1cc2ccc(NC)cc2nc1O | 337 |
| C-N | [CH2]C + CNc1ccc2cc([NH])c(O)nc2c1 | 291 |
| C-N | CC[NH] + CNc1ccc2c[c]c(O)nc2c1 | 431 |
| C-N | CCNc1cc2cc[c]cc2nc1O + C[NH] | 422 |
| C-N | CCNc1cc2ccc([NH])cc2nc1O + [CH3] | 294 |
| C-O | CCNc1[c]nc2cc(NC)ccc2c1 + [OH] | 479 |
| C-H | [CH2]CNc1cc2ccc(NC)cc2nc1O + [H] | 427 |
| C-H | C[CH]Nc1cc2ccc(NC)cc2nc1O + [H] | 377 |
| N-H | CC[N]c1cc2ccc(NC)cc2nc1O + [H] | 350 |
| C-H | CCNc1[c]c2ccc(NC)cc2nc1O + [H] | 476 |
| C-H | CCNc1cc2[c]cc(NC)cc2nc1O + [H] | 471 |
| C-H | CCNc1cc2c[c]c(NC)cc2nc1O + [H] | 474 |
| N-H | CCNc1cc2ccc([N]C)cc2nc1O + [H] | 362 |
| C-H | [CH2]Nc1ccc2cc(NCC)c(O)nc2c1 + [H] | 382 |
| C-H | CCNc1cc2ccc(NC)[c]c2nc1O + [H] | 481 |
| O-H | CCNc1cc2ccc(NC)cc2nc1[O] + [H] | 355 |

## CCNc1cccnc1

| bond | radicals formed | enthalpy of homolysis (kJ/mol) |
| --- | --- | --- |
| C-C | [CH3] + [CH2]Nc1cccnc1 | 340 |
| C-N | [CH2]C + [NH]c1cccnc1 | 307 |
| C-N | CC[NH] + [c]1cccnc1 | 421 |
| C-H | [CH2]CNc1cccnc1 + [H] | 427 |
| C-H | C[CH]Nc1cccnc1 + [H] | 380 |
| N-H | CC[N]c1cccnc1 + [H] | 371 |
| C-H | CCNc1[c]ccnc1 + [H] | 469 |
| C-H | CCNc1c[c]cnc1 + [H] | 471 |
| C-H | CCNc1cc[c]nc1 + [H] | 453 |
| C-H | CCNc1[c]nccc1 + [H] | 443 |